Conformers (calculated, gas phase, atoms numbered as in the SMILES, hydrogens last, machine-learned potential, ±0.4 kJ/mol)

C/N=C(\Cc1ccncc1)C(F)F:

conformer	shape	relative energy (kJ/mol)
1	N2-C3-C4-C5 -63°; C3-C4-C5-C6 -45°; N2-C3-C11-F12 -123°	0.00
2	N2-C3-C4-C5 65°; C3-C4-C5-C6 43°; N2-C3-C11-F12 123°	0.23
3	N2-C3-C4-C5 83°; C3-C4-C5-C6 162°; N2-C3-C11-F12 -125°	3.05

N#Cc1ccc(C(=O)c2cnc[nH]2)c(Br)c1:

conformer	shape	relative energy (kJ/mol)
1	C5-C6-C7-O8 -66°; C6-C7-C9-C10 -4°	0.00
2	C5-C6-C7-O8 -63°; C6-C7-C9-C10 178°	13.95